Calculated enthalpies of isomers of C7H9NO2 (isolated molecules, 298.15 K, from a machine-learned potential, ±0.2 kcal/mol)

| isomer | relative enthalpy (kcal/mol) |
| --- | --- |
| C#CC/N=C/CC(=O)OC | 0.0 |
| C#CC/N=C\CC(=O)OC | 2.8 |